Calculated bond dissociation enthalpies (isolated molecules, 298.15 K, from a machine-learned potential, ±0.5 kcal/mol)

**CNC(=O)c1cccc(C(C)=O)c1**

bond,radicals formed,bond dissociation enthalpy (kcal/mol)
C-H,CNC(=O)c1c[c]cc(C(C)=O)c1 + [H],113.0
C-H,CNC(=O)c1cc[c]c(C(C)=O)c1 + [H],112.1
C-H,CNC(=O)c1[c]ccc(C(C)=O)c1 + [H],111.0
C-H,CNC(=O)c1[c]c(C(C)=O)ccc1 + [H],110.6
N-H,C[N]C(=O)c1cccc(C(C)=O)c1 + [H],106.1
C-C,CN[C]=O + CC(=O)c1c[c]ccc1,101.5
C-C,CNC(=O)c1c[c]ccc1 + C[C]=O,98.3
C-N,C[NH] + CC(=O)c1cccc([C]=O)c1,96.8
C-H,[CH2]C(=O)c1cccc(C(=O)NC)c1 + [H],96.7
C-N,[CH3] + CC(=O)c1cccc(C([NH])=O)c1,93.7
C-H,[CH2]NC(=O)c1cccc(C(C)=O)c1 + [H],93.3
C-C,CNC(=O)c1cccc([C]=O)c1 + [CH3],85.5

**O=CC1CC(C2CC2)OC1=O**

bond,radicals formed,bond dissociation enthalpy (kcal/mol)
C-H,O=CC1CC(C2[CH]C2)OC1=O + [H],109.4
C-H,O=CC1CC([C]2CC2)OC1=O + [H],107.9
C-H,O=CC1[CH]C(C2CC2)OC1=O + [H],100.3
C-C,O=CC1C[CH]OC1=O + [CH]1CC1,99.4
C-H,O=CC1C[C](C2CC2)OC1=O + [H],95.5
C-H,O=[C]C1CC(C2CC2)OC1=O + [H],91.8
C-H,O=C[C]1CC(C2CC2)OC1=O + [H],88.3
C-C,[CH]=O + O=C1[CH]CC(C2CC2)O1,77.6

**C#CCCC(Br)CC#C**

bond,radicals formed,bond dissociation enthalpy (kcal/mol)
C-H,[C]#CCC(Br)CCC#C + [H],133.5
C-H,[C]#CCCC(Br)CC#C + [H],133.3
C-C,[C]#C + C#CCC(Br)C[CH2],125.8
C-C,C#CCCC([CH2])Br + [C]#C,122.7
C-H,C#CCC[C](Br)CC#C + [H],98.9
C-H,C#CC[CH]C(Br)CC#C + [H],98.0
C-C,C#CC[CH2] + C#CC[CH]Br,91.9
C-H,C#C[CH]CC(Br)CC#C + [H],90.0
C-H,C#C[CH]C(Br)CCC#C + [H],88.4
C-C,C#CCC[CH]Br + C#C[CH2],78.5
C-C,C#C[CH2] + C#CCC([CH2])Br,77.8
C-Br,C#CC[CH]CCC#C + [Br],72.2

**ON=CCF**

bond,radicals formed,bond dissociation enthalpy (kcal/mol)
C-H,ON=[C]CF + [H],106.4
C-C,[CH]=NO + [CH2]F,96.9
C-F,[CH2]C=NO + [F],96.0
C-H,ON=C[CH]F + [H],85.9
O-H,[O]N=CCF + [H],85.1
N-O,[OH] + [N]=CCF,63.1